# Reaction enthalpies from bond strengths, computed (isolated molecules, 298.15 K, bond dissociation enthalpies in kJ/mol, ±2 kJ/mol)

O=C1OC(Cc2ccccc2)CC1[N+](=O)[O-] + water, O -> O=C1OC(Cc2ccccc2)CC1O + O=[NH+][O-]; broken C-N in O=C1OC(Cc2ccccc2)CC1[N+](=O)[O-] 216.8, O-H in water, O 496.4; formed C-O in O=C1OC(Cc2ccccc2)CC1O 376.2, N-H in O=[NH+][O-] 294.5; ΔH 713.2 - 670.7 = 42.5 kJ/mol

O=C1OC(Cl)CC1C(F)(F)F + hydrogen chloride, Cl -> O=C1OC(Cl)CC1Cl + fluoroform, FC(F)F; broken C-C in O=C1OC(Cl)CC1C(F)(F)F 381.8, Cl-H in hydrogen chloride, Cl 431.1; formed C-Cl in O=C1OC(Cl)CC1Cl 313.6, C-H in fluoroform, FC(F)F 446.1; ΔH 812.9 - 759.7 = 53.2 kJ/mol

O=C1OC(F)CC1C(F)(F)F + methane, C -> CC(F)(F)F + O=C1CCC(F)O1; broken C-C in O=C1OC(F)CC1C(F)(F)F 381.4, C-H in methane, C 438.0; formed C-C in CC(F)(F)F 430.4, C-H in O=C1CCC(F)O1 401.1; ΔH 819.4 - 831.5 = -12.1 kJ/mol